Enthalpies of homolysis, calculated (isolated molecules, 298.15 K, some bonds left out, machine-learned potential, ±2 kJ/mol)

CC(=O)c1cnc(NC(=O)C2CCCN2)n1[Si](C)(C)C

{"bond": "C-C", "radicals_formed": "methyl radical, [CH3] + C[Si](C)(C)n1c([C]=O)cnc1NC(=O)C1CCCN1", "enthalpy_of_homolysis_kj_per_mol": 357.2}
{"bond": "C-C", "radicals_formed": "acetyl radical, C[C]=O + C[Si](C)(C)n1[c]cnc1NC(=O)C1CCCN1", "enthalpy_of_homolysis_kj_per_mol": 444.3}
{"bond": "C-N", "radicals_formed": "CC(=O)c1cn[c]n1[Si](C)(C)C + [NH]C(=O)C1CCCN1", "enthalpy_of_homolysis_kj_per_mol": 486.7}
{"bond": "C-N", "radicals_formed": "CC(=O)c1cnc([NH])n1[Si](C)(C)C + O=[C]C1CCCN1", "enthalpy_of_homolysis_kj_per_mol": 336.8}
{"bond": "C-C", "radicals_formed": "CC(=O)c1cnc(N[C]=O)n1[Si](C)(C)C + [CH]1CCCN1", "enthalpy_of_homolysis_kj_per_mol": 359.1}
{"bond": "N-Si", "radicals_formed": "CC(=O)C1=CN=C(NC(=O)C2CCCN2)[N]1 + C[Si](C)C", "enthalpy_of_homolysis_kj_per_mol": 402.2}
{"bond": "C-Si", "radicals_formed": "CC(=O)c1cnc(NC(=O)C2CCCN2)n1[Si](C)C + methyl radical, [CH3]", "enthalpy_of_homolysis_kj_per_mol": 382.7}
{"bond": "C-H", "radicals_formed": "[CH2]C(=O)c1cnc(NC(=O)C2CCCN2)n1[Si](C)(C)C + hydrogen atom, [H]", "enthalpy_of_homolysis_kj_per_mol": 418.1}
{"bond": "N-H", "radicals_formed": "CC(=O)c1cnc([N]C(=O)C2CCCN2)n1[Si](C)(C)C + hydrogen atom, [H]", "enthalpy_of_homolysis_kj_per_mol": 407.6}
{"bond": "C-H", "radicals_formed": "CC(=O)c1cnc(NC(=O)[C]2CCCN2)n1[Si](C)(C)C + hydrogen atom, [H]", "enthalpy_of_homolysis_kj_per_mol": 335.0}
{"bond": "C-H", "radicals_formed": "CC(=O)c1cnc(NC(=O)C2[CH]CCN2)n1[Si](C)(C)C + hydrogen atom, [H]", "enthalpy_of_homolysis_kj_per_mol": 410.7}
{"bond": "C-H", "radicals_formed": "CC(=O)c1cnc(NC(=O)C2C[CH]CN2)n1[Si](C)(C)C + hydrogen atom, [H]", "enthalpy_of_homolysis_kj_per_mol": 410.0}
{"bond": "C-H", "radicals_formed": "CC(=O)c1cnc(NC(=O)C2CC[CH]N2)n1[Si](C)(C)C + hydrogen atom, [H]", "enthalpy_of_homolysis_kj_per_mol": 388.8}
{"bond": "N-H", "radicals_formed": "CC(=O)c1cnc(NC(=O)C2CCC[N]2)n1[Si](C)(C)C + hydrogen atom, [H]", "enthalpy_of_homolysis_kj_per_mol": 392.6}
{"bond": "C-H", "radicals_formed": "[CH2][Si](C)(C)n1c(C(C)=O)cnc1NC(=O)C1CCCN1 + hydrogen atom, [H]", "enthalpy_of_homolysis_kj_per_mol": 421.6}

Fc1cncc(-c2ccccc2)c1

{"bond": "C-F", "radicals_formed": "fluorine atom, [F] + [c]1cncc(-c2ccccc2)c1", "enthalpy_of_homolysis_kj_per_mol": 524.4}
{"bond": "C-C", "radicals_formed": "Fc1c[c]cnc1 + phenyl radical, [c]1ccccc1", "enthalpy_of_homolysis_kj_per_mol": 494.8}
{"bond": "C-H", "radicals_formed": "Fc1[c]ncc(-c2ccccc2)c1 + hydrogen atom, [H]", "enthalpy_of_homolysis_kj_per_mol": 453.7}
{"bond": "C-H", "radicals_formed": "Fc1cn[c]c(-c2ccccc2)c1 + hydrogen atom, [H]", "enthalpy_of_homolysis_kj_per_mol": 450.6}
{"bond": "C-H", "radicals_formed": "Fc1cncc(-c2[c]cccc2)c1 + hydrogen atom, [H]", "enthalpy_of_homolysis_kj_per_mol": 471.4}
{"bond": "C-H", "radicals_formed": "Fc1cncc(-c2c[c]ccc2)c1 + hydrogen atom, [H]", "enthalpy_of_homolysis_kj_per_mol": 472.0}
{"bond": "C-H", "radicals_formed": "Fc1cncc(-c2cc[c]cc2)c1 + hydrogen atom, [H]", "enthalpy_of_homolysis_kj_per_mol": 473.3}
{"bond": "C-H", "radicals_formed": "Fc1[c]c(-c2ccccc2)cnc1 + hydrogen atom, [H]", "enthalpy_of_homolysis_kj_per_mol": 480.2}

CC(=O)CC(=O)C=CCOC(C)=O

{"bond": "C-C", "radicals_formed": "methyl radical, [CH3] + CC(=O)OCC=CC(=O)C[C]=O", "enthalpy_of_homolysis_kj_per_mol": 361.5}
{"bond": "C-C", "radicals_formed": "acetyl radical, C[C]=O + [CH2]C(=O)C=CCOC(C)=O", "enthalpy_of_homolysis_kj_per_mol": 326.0}
{"bond": "C-C", "radicals_formed": "[CH2]C(C)=O + CC(=O)OCC=C[C]=O", "enthalpy_of_homolysis_kj_per_mol": 325.3}
{"bond": "C-C", "radicals_formed": "CC(=O)C[C]=O + [CH]=CCOC(C)=O", "enthalpy_of_homolysis_kj_per_mol": 409.8}
{"bond": "C-C", "radicals_formed": "[CH]=CC(=O)CC(C)=O + [CH2]OC(C)=O", "enthalpy_of_homolysis_kj_per_mol": 420.4}
{"bond": "C-O", "radicals_formed": "[CH2]C=CC(=O)CC(C)=O + CC([O])=O", "enthalpy_of_homolysis_kj_per_mol": 296.2}
{"bond": "C-O", "radicals_formed": "CC(=O)CC(=O)C=CC[O] + acetyl radical, C[C]=O", "enthalpy_of_homolysis_kj_per_mol": 417.9}
{"bond": "C-C", "radicals_formed": "CC(=O)CC(=O)C=CCO[C]=O + methyl radical, [CH3]", "enthalpy_of_homolysis_kj_per_mol": 398.4}
{"bond": "C-H", "radicals_formed": "[CH2]C(=O)CC(=O)C=CCOC(C)=O + hydrogen atom, [H]", "enthalpy_of_homolysis_kj_per_mol": 408.6}
{"bond": "C-H", "radicals_formed": "CC(=O)[CH]C(=O)C=CCOC(C)=O + hydrogen atom, [H]", "enthalpy_of_homolysis_kj_per_mol": 388.3}
{"bond": "C-H", "radicals_formed": "CC(=O)CC(=O)[C]=CCOC(C)=O + hydrogen atom, [H]", "enthalpy_of_homolysis_kj_per_mol": 456.9}
{"bond": "C-H", "radicals_formed": "CC(=O)CC(=O)C=[C]COC(C)=O + hydrogen atom, [H]", "enthalpy_of_homolysis_kj_per_mol": 459.5}
{"bond": "C-H", "radicals_formed": "CC(=O)CC(=O)C=C[CH]OC(C)=O + hydrogen atom, [H]", "enthalpy_of_homolysis_kj_per_mol": 333.9}
{"bond": "C-H", "radicals_formed": "[CH2]C(=O)OCC=CC(=O)CC(C)=O + hydrogen atom, [H]", "enthalpy_of_homolysis_kj_per_mol": 412.4}